Tautomers (computed, gas phase, 298.15 K, ±2 kJ/mol)

tautomer A,tautomer B,ΔH (A to B) (kJ/mol),ΔG (A to B) (kJ/mol),B at equilibrium (%)
CC(C)(C)c1ccc[nH]c1=N,CC(C)(C)c1cccnc1N,-53,-53,>99
CC(C)(C)C1=NC=CCC1=O,CC(C)(C)c1ncccc1O,-78,-75,>99
CC(C)=C1NC=CC=C1C(C)C,CC(C)c1cccnc1C(C)C,-114,-113,>99
CC(C)C1=CC=CNC1=Cc1ccccc1,CC(C)c1cccnc1Cc1ccccc1,-76,-77,>99
CC(C)=C1NC=CC=C1C(C)(C)C,CC(C)c1ncccc1C(C)(C)C,-127,-124,>99
CC(C)=C1NC=CC=C1C(F)(F)F,CC(C)c1ncccc1C(F)(F)F,-110,-109,>99